# Electron affinities of radicals, computed (gas phase, 298.15 K, ±0.02 eV)

radical,anion,electron affinity (eV)
[NH]CCC=NCCl,[NH-]CCC=NCCl,1.243
COC[N]C(=O)C(N)C1CC1,COC[N-]C(=O)C(N)C1CC1,3.041
COCNC(=O)[C](N)C1CC1,COCNC(=O)[C-](N)C1CC1,1.199
COCNC(=O)C([NH])C1CC1,COCNC(=O)C([NH-])C1CC1,1.665